Distorted molecules: computed positions (pm) and forces (nN, ±0.014); atoms in the order of the SMILES, hydrogens last

CC(=O)N[C@@H]1CC[C@H](N(C)C)C1=O:

Energy above the relaxed shape: 390 zJ

29
positions, forces
C 415.7 -157.3 -68.4 2.258 -2.755 3.300
C 279.8 -144.5 -111.6 -6.262 2.025 -8.290
O 244.5 -168.2 -232.1 1.777 -0.294 4.232
N 184.7 -86.0 -33.4 0.547 -0.972 -1.592
C 44.3 -83.8 -66.5 3.825 2.200 -2.071
C 7.5 26.7 -160.7 -5.208 5.463 3.343
C -157.9 43.0 -133.6 5.096 -13.660 -1.047
C -177.0 -10.2 10.1 -0.623 7.034 0.171
N -230.6 114.5 89.0 -0.080 -5.691 1.783
C -136.6 218.0 103.2 2.799 3.064 1.406
C -270.5 65.1 226.7 1.759 3.816 0.008
C -39.8 -55.0 46.6 1.955 -0.669 11.951
O 6.1 -57.8 169.8 -2.864 0.107 -8.033
H 487.3 -141.9 -147.2 -0.138 0.313 -0.575
H 423.2 -268.1 -40.8 0.521 2.404 0.144
H 437.1 -90.2 17.0 0.102 -1.066 -0.475
H 202.3 -80.2 60.6 0.741 0.481 4.466
H 20.3 -176.3 -106.5 -1.287 -3.085 -1.647
H 45.0 127.3 -121.8 0.148 -2.267 -0.649
H 25.8 23.0 -262.8 1.041 -1.051 -2.560
H -199.7 127.1 -161.2 -3.108 6.956 -1.444
H -204.3 -44.0 -196.9 1.110 2.770 0.901
H -254.2 -81.8 25.4 -0.509 -1.222 -0.288
H -189.7 306.0 150.6 1.197 -1.550 -0.352
H -41.6 190.1 164.0 -2.331 0.798 -1.080
H -101.8 256.3 6.5 -0.151 -0.351 0.060
H -183.9 30.9 292.0 -1.537 0.792 -1.440
H -338.2 -12.8 209.7 -1.668 -1.911 0.146
H -324.0 152.6 274.1 0.891 -1.678 -0.374

FC(F)(F)/C=C\[C@@H]1C[C@@H]1S:

Energy above the relaxed shape: 554 zJ

17
positions, forces
F 49.0 -241.0 -141.7 -2.784 -1.166 -3.005
C 133.9 -132.6 -175.7 -8.362 -4.577 2.856
F 200.7 -149.8 -67.8 8.323 2.456 2.259
F 176.6 -157.3 -292.6 4.715 -1.668 -2.773
C 55.4 -15.4 -180.6 -4.876 9.799 1.803
C -17.0 36.6 -69.5 1.151 2.878 -3.941
C -30.7 -14.2 70.7 -1.185 0.940 -4.066
C -168.5 4.2 137.5 12.422 3.644 -0.366
C -39.4 82.3 187.5 -0.786 -13.823 2.144
S -48.0 240.5 173.4 3.249 9.241 -0.828
H 56.4 52.3 -279.3 -0.018 -3.068 3.847
H -65.5 144.0 -89.1 1.535 -4.164 0.603
H 18.9 -109.1 76.4 0.098 -0.337 1.502
H -227.1 63.1 88.4 -5.754 5.184 -4.507
H -202.4 -75.3 177.5 -3.719 -8.101 5.255
H 14.0 28.4 272.1 -1.461 1.930 -1.004
H 92.2 250.7 153.5 -2.547 0.835 0.223

C=CC(=C)CO/C=C/COC:

Energy above the relaxed shape: 187 zJ

25
positions, forces
C -30.8 241.4 -295.3 -0.024 -0.006 -0.022
C 97.8 238.5 -258.5 0.017 -0.019 0.018
C 155.3 149.7 -157.6 -0.003 -0.013 0.028
C 285.5 155.8 -127.2 -0.019 0.005 0.002
C 61.9 52.8 -91.6 0.028 -0.046 0.016
O 131.5 -23.1 5.3 0.099 0.114 -0.108
C 57.8 -114.9 71.8 -0.129 -0.074 0.049
C -71.5 -144.5 56.1 0.127 0.270 0.089
C -136.7 -250.3 139.3 1.660 -2.955 -4.268
O -250.0 -215.7 201.5 0.279 6.704 9.401
C -189.9 -121.2 328.3 -2.522 -1.554 -2.122
H -105.0 176.0 -251.9 0.009 -0.005 0.003
H -64.9 310.4 -371.1 -0.002 0.011 -0.005
H 167.7 306.6 -305.6 0.011 0.011 -0.003
H 349.5 227.0 -177.3 0.016 0.014 -0.012
H 329.1 90.9 -52.9 -0.007 -0.001 -0.005
H 18.5 -14.2 -166.6 -0.010 0.003 -0.001
H -20.6 106.6 -43.7 0.006 0.001 0.002
H 118.8 -166.8 144.6 0.012 0.003 0.005
H -134.0 -92.8 -15.6 0.005 -0.033 0.037
H -61.2 -301.5 200.2 -0.130 0.093 0.351
H -185.3 -324.4 76.1 1.636 -1.018 -1.444
H -121.9 -179.3 391.4 -0.406 -0.612 -0.850
H -275.2 -89.4 387.5 -0.272 -0.312 -0.410
H -136.6 -33.2 291.6 -0.378 -0.583 -0.754

N#CC/C=C/C=C/C=C\[C@@H]1CO1:

Energy above the relaxed shape: 389 zJ

23
positions, forces
N -107.8 5.3 -617.5 -10.088 0.336 -9.551
C -25.8 4.3 -545.0 11.093 -1.113 12.073
C 75.5 -1.8 -427.1 1.031 0.012 -10.559
C 34.6 72.3 -318.4 -1.993 2.108 11.503
C 36.9 10.2 -193.6 -2.522 8.313 0.384
C 0.8 81.9 -62.5 -0.972 7.508 -14.053
C 0.5 35.9 53.4 1.863 -8.359 8.265
C -32.2 104.6 173.1 1.936 -10.085 5.127
C -37.3 53.4 301.0 2.026 -3.602 -4.670
C 0.8 -92.1 338.1 -0.573 3.592 -2.359
C -62.3 -146.2 457.9 -1.494 -1.904 0.660
O 68.9 -99.0 461.8 1.790 0.515 0.736
H 101.1 -104.6 -408.8 0.046 -0.457 0.247
H 160.3 50.5 -477.7 -0.003 -1.054 0.860
H 11.2 182.2 -313.1 0.364 -2.146 -1.209
H 59.8 -86.2 -176.2 1.413 -5.396 -0.139
H -34.7 192.1 -82.7 1.166 -3.150 0.867
H 32.8 -72.4 62.5 -0.598 1.956 0.103
H -60.8 194.1 161.8 -3.199 10.893 -1.207
H -64.1 115.8 380.3 -0.645 1.279 1.915
H 42.3 -156.8 255.6 -1.098 0.995 1.828
H -65.2 -255.2 459.8 -0.615 0.296 0.497
H -137.9 -92.5 520.1 1.068 -0.542 -1.317

C[Si](C)(C)[C@@H](O)[C@H](O)CC(N)=O:

Energy above the relaxed shape: 703 zJ

29
positions, forces
C -38.2 -322.3 -106.6 27.850 -5.517 10.592
Si 2.0 -185.4 16.6 -1.873 -0.594 1.001
C 178.7 -189.9 78.5 -0.254 -2.159 3.573
C -123.7 -214.3 159.8 10.188 -1.828 0.655
C -39.9 -17.5 -74.6 3.550 -6.146 0.292
O -176.9 -8.7 -90.1 -1.979 0.294 -1.780
C 13.9 94.2 5.6 6.585 2.239 -2.322
O -48.5 94.2 126.5 -2.226 0.274 2.284
C -9.7 220.4 -78.7 -2.209 3.503 -0.568
C 38.9 356.3 -7.7 -3.599 -11.557 5.993
N 78.4 447.0 -86.6 1.392 3.727 -5.677
O 44.9 350.0 118.8 0.138 2.461 -3.813
H 66.7 -305.6 -182.4 -5.285 -1.302 2.616
H -22.8 -429.6 -54.2 -0.883 3.941 -2.267
H -114.1 -307.7 -144.8 -20.986 3.245 -11.439
H 259.9 -166.7 10.3 -0.013 -0.568 -0.208
H 195.2 -291.2 139.4 -0.167 3.078 -2.600
H 182.9 -114.5 159.7 0.033 -0.278 -0.592
H -117.2 -144.6 235.2 0.789 2.755 2.765
H -212.3 -205.3 124.4 -9.637 0.052 -3.979
H -105.0 -310.6 205.5 -0.330 -0.603 -0.205
H 12.3 -45.3 -173.1 -1.357 2.254 1.595
H -213.6 -2.2 -2.6 -0.358 0.101 0.745
H 131.1 81.6 29.7 -3.426 0.262 -1.755
H -31.3 179.2 169.9 0.183 0.046 -0.424
H -126.4 217.0 -99.4 3.660 0.966 0.668
H 40.2 224.0 -179.3 -0.617 -1.229 1.414
H 76.8 449.6 -188.5 -0.575 -1.343 1.280
H 102.7 531.8 -50.1 1.411 3.925 2.152

COC(=O)c1ccc[nH]1:

Energy above the relaxed shape: 191 zJ

16
positions, forces
C -242.9 -181.3 63.3 -3.953 2.016 0.845
O -153.2 -72.5 71.1 2.834 -1.154 -1.963
C -54.5 -81.5 -24.6 -0.749 0.101 1.228
O -42.7 -168.3 -109.6 -0.985 0.924 1.595
C 39.3 27.3 -10.2 1.278 -4.706 -6.464
C 58.1 135.8 61.4 -5.065 3.719 9.927
C 172.3 208.5 30.1 -2.268 -5.874 -4.163
C 215.9 135.9 -79.0 6.198 1.865 -4.615
N 141.1 25.4 -109.4 0.284 4.182 3.726
H -295.5 -171.2 -34.6 0.391 -1.040 1.333
H -312.1 -156.0 148.0 0.451 -0.927 -1.566
H -202.5 -279.5 81.4 0.874 -0.217 -0.409
H -12.0 157.4 154.4 2.452 -0.607 -3.480
H 206.2 290.5 77.8 1.987 3.905 1.675
H 306.1 165.0 -149.0 -3.100 -1.366 2.516
H 163.2 -36.7 -183.9 -0.627 -0.824 -0.186